**Conformers (calculated, isolated molecules, atoms numbered as in the SMILES, hydrogens last, machine-learned potential, ±0.004 eV)**

**O[C@@H](c1cccnn1)[C@H]1CCCCN1**

{"conformer": "1", "shape": "H15-O1-C2-C3 -159°; O1-C2-C3-C4 8°; O1-C2-C9-C10 -64°; C2 on C9 equatorial; hydrogen bond O1-H···N14 2.16 Å", "relative_energy_ev": 0.000}
{"conformer": "2", "shape": "H15-O1-C2-C3 -13°; O1-C2-C3-C4 -168°; O1-C2-C9-C10 -64°; C2 on C9 equatorial; hydrogen bond O1-H···N8 1.98 Å", "relative_energy_ev": 0.055}
{"conformer": "3", "shape": "H15-O1-C2-C3 -95°; O1-C2-C3-C4 26°; O1-C2-C9-C10 179°; C2 on C9 equatorial; hydrogen bond O1-H···N14 2.11 Å", "relative_energy_ev": 0.067}
{"conformer": "4", "shape": "H15-O1-C2-C3 63°; O1-C2-C3-C4 48°; O1-C2-C9-C10 -176°; C2 on C9 equatorial", "relative_energy_ev": 0.096}
{"conformer": "5", "shape": "H15-O1-C2-C3 169°; O1-C2-C3-C4 34°; O1-C2-C9-C10 179°; C2 on C9 equatorial", "relative_energy_ev": 0.138}

**O[C@@H](c1cccnn1)[C@@H]1CN[C@H](F)C1**

{"conformer": "1", "shape": "H15-O1-C2-C3 -105°; O1-C2-C3-C4 4°; O1-C2-C9-C10 57°", "relative_energy_ev": 0.000}
{"conformer": "2", "shape": "H15-O1-C2-C3 -9°; O1-C2-C3-C4 -170°; O1-C2-C9-C10 57°; hydrogen bond O1-H···N8 1.97 Å", "relative_energy_ev": 0.040}
{"conformer": "3", "shape": "H15-O1-C2-C3 -21°; O1-C2-C3-C4 -153°; O1-C2-C9-C10 -64°; hydrogen bond O1-H···N8 2.00 Å", "relative_energy_ev": 0.064}
{"conformer": "4", "shape": "H15-O1-C2-C3 -150°; O1-C2-C3-C4 8°; O1-C2-C9-C10 60°; hydrogen bond O1-H···N11 2.04 Å", "relative_energy_ev": 0.079}
{"conformer": "5", "shape": "H15-O1-C2-C3 162°; O1-C2-C3-C4 -2°; O1-C2-C9-C10 142°", "relative_energy_ev": 0.107}

**O[C@@H](c1cccnn1)c1cnncc1CCc1ccc[nH]1**

{"conformer": "1", "shape": "H22-O1-C2-C3 10°; O1-C2-C3-C4 175°; O1-C2-C9-C10 122°; C13-C14-C15-C16 52°; C14-C15-C16-C17 61°; hydrogen bond O1-H···N8 1.94 Å", "relative_energy_ev": 0.000}
{"conformer": "2", "shape": "H22-O1-C2-C3 12°; O1-C2-C3-C4 179°; O1-C2-C9-C10 113°; C13-C14-C15-C16 -95°; C14-C15-C16-C17 -167°; hydrogen bond O1-H···N8 1.99 Å", "relative_energy_ev": 0.046}
{"conformer": "3", "shape": "H22-O1-C2-C3 67°; O1-C2-C3-C4 53°; O1-C2-C9-C10 -21°; C13-C14-C15-C16 -47°; C14-C15-C16-C17 -58°", "relative_energy_ev": 0.088}
{"conformer": "4", "shape": "H22-O1-C2-C3 8°; O1-C2-C3-C4 179°; O1-C2-C9-C10 122°; C13-C14-C15-C16 81°; C14-C15-C16-C17 -61°; hydrogen bond O1-H···N8 1.96 Å", "relative_energy_ev": 0.092}
{"conformer": "5", "shape": "H22-O1-C2-C3 6°; O1-C2-C3-C4 179°; O1-C2-C9-C10 122°; C13-C14-C15-C16 80°; C14-C15-C16-C17 -178°; hydrogen bond O1-H···N8 1.96 Å", "relative_energy_ev": 0.112}

**O[C@@H](c1cccs1)[C@@H]1CCCc2cnoc21**

{"conformer": "1", "shape": "H17-O1-C2-C3 -178°; O1-C2-C3-C4 -132°; O1-C2-C8-C9 -173°", "relative_energy_ev": 0.000}
{"conformer": "2", "shape": "H17-O1-C2-C3 61°; O1-C2-C3-C4 -161°; O1-C2-C8-C9 -64°", "relative_energy_ev": 0.005}
{"conformer": "3", "shape": "H17-O1-C2-C3 57°; O1-C2-C3-C4 21°; O1-C2-C8-C9 -63°", "relative_energy_ev": 0.024}
{"conformer": "4", "shape": "H17-O1-C2-C3 -171°; O1-C2-C3-C4 -131°; O1-C2-C8-C9 -175°", "relative_energy_ev": 0.031}
{"conformer": "5", "shape": "H17-O1-C2-C3 55°; O1-C2-C3-C4 22°; O1-C2-C8-C9 -67°", "relative_energy_ev": 0.034}

**O[C@@H](c1ccn[nH]1)[C@@H]1CSCc2cnccc21**

{"conformer": "1", "shape": "H18-O1-C2-C3 -168°; O1-C2-C3-C4 -169°; O1-C2-C8-C9 78°", "relative_energy_ev": 0.000}
{"conformer": "2", "shape": "H18-O1-C2-C3 70°; O1-C2-C3-C4 -144°; O1-C2-C8-C9 -168°", "relative_energy_ev": 0.089}
{"conformer": "3", "shape": "H18-O1-C2-C3 175°; O1-C2-C3-C4 -154°; O1-C2-C8-C9 -176°", "relative_energy_ev": 0.091}
{"conformer": "4", "shape": "H18-O1-C2-C3 169°; O1-C2-C3-C4 -179°; O1-C2-C8-C9 -57°", "relative_energy_ev": 0.125}
{"conformer": "5", "shape": "H18-O1-C2-C3 -169°; O1-C2-C3-C4 12°; O1-C2-C8-C9 77°", "relative_energy_ev": 0.163}

**O[C@@H](c1ccn[nH]1)[C@H]1CSCc2cnccc21**

{"conformer": "1", "shape": "H18-O1-C2-C3 174°; O1-C2-C3-C4 179°; O1-C2-C8-C9 -66°", "relative_energy_ev": 0.000}
{"conformer": "2", "shape": "H18-O1-C2-C3 51°; O1-C2-C3-C4 -126°; O1-C2-C8-C9 163°", "relative_energy_ev": 0.029}
{"conformer": "3", "shape": "H18-O1-C2-C3 86°; O1-C2-C3-C4 -168°; O1-C2-C8-C9 -63°", "relative_energy_ev": 0.063}
{"conformer": "4", "shape": "H18-O1-C2-C3 -172°; O1-C2-C3-C4 -177°; O1-C2-C8-C9 -54°", "relative_energy_ev": 0.094}
{"conformer": "5", "shape": "H18-O1-C2-C3 34°; O1-C2-C3-C4 56°; O1-C2-C8-C9 163°", "relative_energy_ev": 0.111}